## Stick-man of single atoms of Be and O, Be9O10, computed

Start (Å):
O (1.66, -0.02, 0.01); O (0.87, 1.59, 0.06); Be (-0.83, 1.60, 0.01); O (-1.82, 0.01, -0.10); Be (-0.93, -1.57, 0.10); O (0.80, -1.51, -0.00); Be (0.07, -3.55, 0.01); O (0.10, -5.27, -0.10); O (-0.00, -7.10, 0.07); Be (-4.18, -1.03, -0.05); Be (-2.61, -2.15, -0.06); O (2.39, -2.52, 0.01); O (4.11, -1.70, -0.07); O (-2.96, -11.75, -0.06); Be (-2.04, -10.46, 0.01); Be (-1.28, -9.15, -0.14); Be (1.26, -9.07, 0.03); O (2.18, -10.44, 0.06); Be (3.08, -11.92, -0.07)

Relaxed: Be8O7, O2 (oxygen) and BeO
Energy released: 796 kcal/mol, ±2%

Heated to 2200 K, 1.5 ps at each temperature: Be9O8 and O2

## Table of single atoms of H and Li, H10Li12

Start (Å):
Li -3.28 -2.10 -0.00
H -1.71 -2.17 0.06
H -0.16 -2.09 -0.03
H 1.34 -2.06 0.04
H 2.89 -2.16 -0.08
H 3.22 -0.88 0.03
Li 3.11 0.72 0.03
Li 3.17 2.12 -0.02
H 1.69 2.20 -0.02
Li 0.26 2.06 0.06
Li -1.33 2.14 -0.08
Li -2.83 2.00 0.03
H -3.17 0.92 0.07
Li -3.18 -0.63 -0.06
Li -3.18 -2.08 -1.63
H -3.16 -2.08 -3.20
Li -3.20 2.11 -1.55
H -3.28 2.12 -3.18
Li 3.24 -2.19 -1.59
Li 3.24 -2.15 -3.13
Li 3.16 2.14 -1.60
H 3.14 2.06 -3.22

Relaxed: H6Li12 and 2 H2
Energy released: 32.8 eV, ±2%

Relaxed positions (Å):
Li (-2.21, -1.69, 0.44); H (-3.31, -1.15, -0.91); H (2.10, -6.02, 0.69); H (1.44, -5.68, 0.57); H (1.15, -3.11, 2.56); H (1.87, -3.23, 2.69); Li (3.24, -0.07, -0.62); Li (2.25, 2.35, -0.21); H (3.61, 1.65, -1.23); Li (0.05, 0.64, 0.62); Li (0.35, 3.22, -2.41); Li (-1.78, 3.22, -0.72); H (-3.23, 2.29, -1.22); Li (-2.89, 0.62, -0.84); Li (-1.97, -1.26, -2.08); H (-1.71, 0.46, -2.56); Li (-2.38, 2.15, -2.81); H (-1.34, 3.58, -2.46); Li (0.82, -1.80, -0.45); Li (0.14, 0.61, -2.17); Li (2.67, 1.40, -2.74); H (1.08, 1.82, -3.22)

Heated to 2200 K, 1.5 ps at each temperature: H5Li5, HLi3, 2 H2 (hydrogen), Li2 and 2 Li